Distorted molecules: calculated positions (Å), relaxed positions (Å), forces (eV/Å, ±0.009) and work on the way back, half of force times distance (eV); atoms in the order of the SMILES, hydrogens last

C=C[C@H](CC(=O)O)O/C=C/C(C)(C)C:

32
positions, relaxed positions, forces, work
C -1.704 3.928 0.052 -1.709 3.939 0.060 -0.704 1.709 -0.122 0.011
C -1.160 3.136 0.943 -1.155 3.119 0.950 0.845 -0.951 1.781 0.016
C -0.810 1.701 0.650 -0.799 1.701 0.643 1.072 0.965 -0.256 0.007
C -1.813 0.762 1.210 -1.818 0.735 1.250 -0.466 -2.422 2.385 0.082
C -3.119 0.697 0.442 -3.077 0.674 0.434 2.046 0.148 -0.538 0.043
O -3.133 0.865 -0.754 -3.141 0.830 -0.759 -0.790 -0.086 0.088 0.004
O -4.165 0.406 1.204 -4.156 0.388 1.187 -0.528 -0.102 -0.106 -0.001
O 0.515 1.466 1.202 0.481 1.460 1.217 -1.358 0.719 0.302 0.023
C 1.151 0.378 0.755 1.172 0.379 0.761 1.561 -0.393 0.284 0.017
C 0.789 -0.462 -0.207 0.823 -0.477 -0.202 1.825 -1.188 0.168 0.040
C 1.681 -1.651 -0.685 1.659 -1.648 -0.660 -1.532 0.792 1.591 0.038
C 2.955 -1.776 0.105 2.967 -1.780 0.112 1.477 -0.063 -0.635 0.007
C 1.978 -1.428 -2.114 1.970 -1.468 -2.149 -0.249 -2.571 -2.339 0.093
C 0.858 -2.937 -0.500 0.837 -2.928 -0.479 -0.895 0.607 1.316 0.026
H -1.910 3.609 -0.954 -1.899 3.613 -0.954 0.003 -0.083 -0.195 0.000
H -1.993 4.955 0.338 -1.992 4.948 0.326 0.183 -0.702 -0.330 0.005
H -0.964 3.456 1.999 -0.968 3.442 1.968 -0.232 -0.213 -1.089 0.019
H -0.748 1.577 -0.420 -0.762 1.561 -0.437 -0.024 -0.046 -0.433 0.004
H -1.357 -0.320 1.287 -1.400 -0.274 1.270 -0.954 1.894 -0.372 0.067
H -2.062 1.017 2.273 -2.052 1.015 2.276 0.328 -0.098 -0.818 0.001
H -4.917 0.321 0.601 -4.904 0.334 0.578 -0.025 0.024 0.106 -0.001
H 2.129 0.273 1.268 2.103 0.290 1.303 -0.857 0.065 -0.319 0.006
H -0.107 -0.337 -0.733 -0.119 -0.361 -0.726 -1.217 0.054 -0.703 0.004
H 3.548 -2.646 -0.281 3.525 -2.641 -0.256 -0.475 0.672 0.326 0.011
H 3.609 -0.881 0.023 3.593 -0.896 -0.012 -0.422 -0.475 -0.110 0.009
H 2.777 -1.932 1.149 2.786 -1.929 1.177 -0.189 -0.200 0.648 0.008
H 2.564 -0.573 -2.322 2.574 -0.576 -2.312 0.637 0.927 -0.043 0.002
H 2.515 -2.353 -2.538 2.517 -2.331 -2.531 -0.474 1.297 0.556 0.016
H 1.054 -1.380 -2.726 1.051 -1.366 -2.728 0.344 0.184 0.389 0.000
H 1.380 -3.777 -0.889 1.382 -3.790 -0.867 0.510 -0.810 -0.351 0.002
H 0.631 -3.135 0.595 0.622 -3.103 0.576 0.358 0.304 -1.214 0.015
H -0.110 -2.870 -1.012 -0.111 -2.859 -1.014 0.203 0.042 0.031 0.000

Sum of the work: 0.574 eV. Energy above the relaxed shape: 0.587 eV

COc1ccc(NC(=O)NCC(C)=O)cc1:

30
positions, relaxed positions, forces, work
C -2.141 -3.843 -2.125 -2.078 -3.870 -2.093 2.455 1.372 3.873 0.121
O -2.676 -2.558 -2.299 -2.605 -2.576 -2.310 -0.510 -0.003 -0.538 -0.015
C -2.316 -1.545 -1.457 -2.277 -1.618 -1.403 1.756 -5.608 -0.862 0.216
C -1.431 -1.688 -0.473 -1.485 -1.834 -0.281 3.224 -5.127 6.823 0.942
C -1.195 -0.746 0.599 -1.223 -0.779 0.593 0.761 -0.319 -0.359 -0.004
C -1.697 0.549 0.390 -1.707 0.496 0.336 0.481 -0.566 -0.217 0.018
N -1.382 1.610 1.293 -1.433 1.571 1.216 -3.545 -0.605 -1.226 0.149
C -0.104 2.141 1.517 -0.189 2.116 1.474 -5.397 -1.758 -0.967 0.272
O -0.087 3.119 2.119 -0.075 3.168 2.082 1.009 6.705 4.056 0.095
N 0.896 1.550 1.052 0.883 1.402 1.042 2.618 -9.453 -5.515 0.710
C 2.216 1.865 1.172 2.200 1.935 1.210 0.723 7.812 2.000 0.306
C 3.203 1.029 0.479 3.215 0.995 0.603 0.433 4.006 5.850 0.297
C 4.576 1.294 0.858 4.659 1.354 0.809 2.651 4.715 1.820 0.207
O 2.758 0.098 0.004 2.870 0.007 -0.007 -1.806 -7.074 -4.922 0.248
C -2.474 0.718 -0.766 -2.500 0.702 -0.797 1.042 -1.510 -0.181 0.001
C -2.698 -0.355 -1.693 -2.795 -0.346 -1.649 -2.768 7.789 0.760 0.186
H -2.396 -4.449 -2.866 -2.441 -4.480 -2.913 -1.652 -1.992 -3.536 0.151
H -1.009 -3.844 -2.162 -0.988 -3.857 -2.101 -1.123 0.186 0.419 0.000
H -2.501 -4.360 -1.194 -2.430 -4.286 -1.147 0.473 0.754 -0.534 0.032
H -1.094 -2.972 -0.121 -1.080 -2.810 -0.059 -0.841 4.268 -1.276 0.300
H -0.568 -0.912 1.571 -0.639 -0.955 1.486 -1.232 -0.212 -2.176 0.141
H -2.237 2.278 1.350 -2.168 2.237 1.380 2.865 -1.121 0.239 0.125
H 0.832 0.514 0.510 0.788 0.615 0.421 -0.313 3.661 1.732 0.115
H 2.372 2.087 2.324 2.436 2.084 2.266 0.716 -0.334 -2.280 0.090
H 2.298 3.019 0.604 2.312 2.916 0.737 0.344 -2.622 1.749 0.254
H 5.112 1.044 1.832 4.940 1.104 1.832 -2.027 0.119 -0.539 0.178
H 5.292 0.968 0.248 5.281 0.792 0.120 2.291 -2.275 -3.195 0.392
H 4.873 2.443 0.695 4.818 2.424 0.680 -1.268 -1.960 0.801 0.047
H -2.781 1.696 -0.990 -2.880 1.693 -1.008 -0.636 1.000 -0.451 0.034
H -3.376 -0.124 -2.453 -3.410 -0.197 -2.525 -0.727 0.152 -1.345 0.055

Sum of the work: 5.664 eV. Energy above the relaxed shape: 5.992 eV

C[C@H](O[N+](=O)[O-])C1CC1:

18
positions, relaxed positions, forces, work
C -1.590 -0.182 -0.758 -1.611 -0.247 -0.833 -5.734 -5.680 -8.952 0.581
C -0.414 0.182 -0.483 -0.249 0.183 -0.334 14.458 4.845 8.124 1.800
O 0.662 0.219 -1.514 0.689 0.269 -1.448 -1.453 1.114 -1.055 -0.027
N 0.567 1.376 -2.368 0.543 1.408 -2.241 -0.690 2.529 -0.435 0.021
O -0.167 2.325 -2.001 -0.239 2.255 -1.883 1.160 -2.354 -0.303 0.023
O 1.260 1.394 -3.369 1.255 1.397 -3.206 -0.577 -0.995 1.521 0.124
C 0.395 -0.745 0.522 0.372 -0.807 0.598 -2.709 -2.539 -0.216 0.102
C 0.063 -0.585 2.167 0.081 -0.656 2.065 -0.912 1.181 -2.170 0.061
C 1.384 -0.316 1.464 1.451 -0.347 1.532 0.778 2.020 1.707 0.053
H -1.891 0.301 -1.630 -2.023 0.478 -1.531 -1.783 1.522 -0.956 0.205
H -2.238 -0.477 -0.109 -2.291 -0.336 0.012 -3.900 -0.429 4.383 0.338
H -1.448 -1.193 -1.260 -1.537 -1.217 -1.324 -0.125 0.309 0.262 -0.007
H -0.364 1.182 0.140 -0.293 1.162 0.141 0.075 -1.269 -1.624 0.015
H 0.448 -1.891 0.185 0.445 -1.815 0.213 -0.150 2.677 0.666 0.111
H 0.001 -1.611 2.635 -0.051 -1.555 2.646 -0.480 1.825 -0.147 0.063
H -0.625 0.427 2.379 -0.539 0.175 2.367 1.807 -3.353 -0.223 0.502
H 1.800 0.703 1.550 1.745 0.689 1.471 -0.634 -0.364 -0.560 0.042
H 2.150 -0.974 1.748 2.252 -1.036 1.754 0.869 -1.039 -0.022 0.076

Sum of the work: 4.083 eV. Energy above the relaxed shape: 3.983 eV

O=C(O)C[C@H](O)[C@@H](O)CCF:

22
positions, relaxed positions, forces, work
O -1.589 -1.504 -3.389 -1.629 -1.555 -3.413 -0.800 -0.376 -0.116 0.027
C -1.045 -0.642 -2.758 -1.047 -0.680 -2.834 2.515 -3.578 0.512 0.046
O -1.077 0.595 -3.071 -1.173 0.625 -3.205 -3.008 3.459 -4.149 0.474
C -0.043 -0.801 -1.614 -0.119 -0.850 -1.666 -5.288 -2.227 -0.504 0.269
C -0.576 0.183 -0.608 -0.416 0.080 -0.491 7.817 -3.612 4.687 1.086
O -0.095 1.453 -0.695 -0.101 1.433 -0.783 -0.552 0.900 0.928 -0.048
C 0.446 -0.268 0.690 0.444 -0.287 0.712 0.967 3.272 0.208 -0.030
O 1.977 -0.066 0.482 1.814 -0.112 0.394 -3.149 1.542 -1.728 0.297
C 0.080 0.617 1.905 0.054 0.522 1.941 -4.462 -9.351 -0.070 0.501
C 0.793 0.207 3.121 0.820 0.089 3.165 3.330 -4.033 -1.997 0.239
F 0.506 -1.173 3.373 0.466 -1.218 3.491 -0.724 0.834 0.624 0.033
H -1.720 0.600 -3.921 -1.780 0.638 -3.955 1.942 0.369 2.549 -0.095
H -0.140 -1.882 -1.285 -0.194 -1.889 -1.352 0.028 1.403 -0.005 -0.005
H 0.891 -0.704 -1.999 0.903 -0.668 -2.002 2.844 0.967 -0.680 0.035
H -1.474 -0.098 -0.190 -1.471 -0.011 -0.209 -2.604 0.333 0.295 0.008
H -0.363 1.633 -1.547 -0.488 1.652 -1.635 -0.540 2.034 -3.031 0.186
H 0.352 -1.254 0.992 0.317 -1.348 0.927 -0.173 -1.962 0.138 0.091
H 1.981 0.807 -0.042 1.888 0.771 0.017 0.103 -1.850 1.167 0.063
H 0.233 1.526 1.801 0.248 1.580 1.751 1.189 8.588 -1.636 0.282
H -1.173 0.426 2.022 -1.015 0.413 2.133 3.335 0.679 0.142 0.267
H 1.948 0.055 3.015 1.893 0.101 2.984 -1.992 1.343 -0.200 0.089
H 0.568 0.842 3.878 0.583 0.713 4.026 -0.774 1.264 2.865 0.125

Sum of the work: 3.938 eV. Energy above the relaxed shape: 4.077 eV